Distorted molecules, calculated positions (nm) and forces (kJ/mol/nm, ±9). Atoms in the order of the SMILES, hydrogens last

# COc1ccc(C[C@H](O)[C@@H](O)OC(F)(F)F)cc1

Energy above the relaxed shape: 816.2 kJ/mol

C1: at (0.3979, -0.2190, 0.3350); force (-5205, 9457, -11016)
O2: at (0.2506, -0.1866, 0.3544); force (625, -842, -509)
C3: at (0.1789, -0.1128, 0.2548); force (10833, -2098, 519)
C4: at (0.0574, -0.0952, 0.2798); force (-4868, -4155, 7719)
C5: at (-0.0088, -0.0165, 0.2070); force (-11067, 4792, -4675)
C6: at (0.0186, 0.0458, 0.0903); force (8779, -1015, -117)
C7: at (-0.0564, 0.1211, -0.0030); force (2172, 1891, -2445)
C8: at (-0.0870, 0.0410, -0.1222); force (-6282, 439, -1562)
O9: at (0.0117, 0.0149, -0.2157); force (3758, 5207, 5028)
C10: at (-0.1944, 0.1302, -0.2150); force (-1858, -2674, 3128)
O11: at (-0.1324, 0.2263, -0.2774); force (-3362, 3597, 230)
O12: at (-0.2469, 0.0271, -0.3099); force (1710, 1292, 2225)
C13: at (-0.3707, 0.0532, -0.3475); force (639, -10359, 2717)
F14: at (-0.4666, 0.0157, -0.2567); force (398, 1407, 1053)
F15: at (-0.3922, -0.0356, -0.4397); force (-502, -3050, -2734)
F16: at (-0.3906, 0.1548, -0.3988); force (-2118, 11254, -3082)
C17: at (0.1705, 0.0297, 0.0580); force (-954, -1877, 2723)
C18: at (0.2538, -0.0530, 0.1524); force (-8311, 2797, -1948)
H19: at (0.4079, -0.2641, 0.2264); force (319, 631, 2502)
H20: at (0.4425, -0.1037, 0.3430); force (-384, -2921, -719)
H21: at (0.4267, -0.2594, 0.4095); force (3254, -5847, 8831)
H22: at (0.0079, -0.1474, 0.3757); force (1273, 1168, -2276)
H23: at (-0.1422, -0.0037, 0.2093); force (3541, -599, 995)
H24: at (0.0069, 0.2038, -0.0549); force (-816, -697, 1555)
H25: at (-0.1395, 0.1622, 0.0446); force (-1681, 696, 229)
H26: at (-0.1614, -0.0432, -0.0936); force (1878, 419, -520)
H27: at (-0.0247, -0.0480, -0.2598); force (-2831, -6189, -4784)
H28: at (-0.2895, 0.1687, -0.1555); force (2066, -564, -1015)
H29: at (-0.0538, 0.1956, -0.3052); force (4312, -1587, -1536)
H30: at (0.2166, 0.0680, -0.0329); force (-226, 146, 243)
H31: at (0.3484, -0.0674, 0.1366); force (4913, -717, -759)

# OCCC1=CCC[C@H]1c1ccco1

Energy above the relaxed shape: 49.7 kJ/mol

O1: at (-0.2328, -0.0063, 0.1429); force (-672, 39, 615)
C2: at (-0.2356, 0.0654, 0.0250); force (316, 142, -2363)
C3: at (-0.1311, 0.1810, 0.0207); force (-838, -29, 571)
C4: at (0.0045, 0.1281, 0.0434); force (2227, 432, 2363)
C5: at (0.0739, 0.1300, 0.1642); force (-1749, 189, -2186)
C6: at (0.2081, 0.0639, 0.1560); force (-39, 315, -336)
C7: at (0.2319, 0.0537, 0.0006); force (-1644, -2093, 1964)
C8: at (0.0895, 0.0607, -0.0596); force (-96, -883, -2049)
C9: at (0.0307, -0.0785, -0.0960); force (1676, 2520, 556)
C10: at (0.0086, -0.1388, -0.2137); force (-556, -661, 21)
C11: at (-0.0484, -0.2661, -0.1768); force (-84, -64, -1312)
C12: at (-0.0523, -0.2688, -0.0432); force (-411, -2022, 620)
O13: at (0.0011, -0.1586, 0.0093); force (-139, 872, 400)
H14: at (-0.1471, -0.0464, 0.1489); force (646, -316, 123)
H15: at (-0.2134, -0.0028, -0.0657); force (-490, 854, 1165)
H16: at (-0.3361, 0.1085, 0.0115); force (336, -301, 144)
H17: at (-0.1375, 0.2345, -0.0745); force (-65, -162, -35)
H18: at (-0.1570, 0.2532, 0.1005); force (147, -329, -297)
H19: at (0.0265, 0.1742, 0.2511); force (304, -133, 167)
H20: at (0.2035, -0.0330, 0.2053); force (111, -209, -64)
H21: at (0.2854, 0.1219, 0.2070); force (5, -65, -132)
H22: at (0.2831, -0.0399, -0.0236); force (1, 325, -177)
H23: at (0.2860, 0.1364, -0.0281); force (1236, 1649, -791)
H24: at (0.0961, 0.1174, -0.1584); force (-358, -609, 1105)
H25: at (0.0244, -0.0981, -0.3119); force (5, 4, 43)
H26: at (-0.0822, -0.3429, -0.2446); force (-10, 12, 160)
H27: at (-0.0835, -0.3476, 0.0258); force (141, 525, -273)